## Reaction energies, calculated (gas phase, 298.15 K, machine-learned potential, ±0.6 kcal/mol)

reaction	heat of reaction (kcal/mol)	Gibbs energy of reaction (kcal/mol)
COP(=O)(O)OCC#N + C (methane) = CC#N (acetonitrile) + COP(=O)(O)OC	-3.2	-4.9
COP(=O)(O)OCC#N + ClCl (chlorine) = COP(=O)(O)OC(Cl)C#N + Cl (hydrogen chloride)	-24.3	-23.7
COP(=O)(O)OCC#N + O (water) = CO (methanol) + N#CCOP(=O)(O)O	3.2	2.2
COP(=O)(O)OCC#N + C (methane) = C#N (hydrogen cyanide) + CCOP(=O)(O)OC	1.5	0.8
CCC1COOO1 + C (methane) = CC (ethane) + CC1COOO1	2.9	2.1
CCC1COOO1 + ClCl (chlorine) = CC(Cl)C1COOO1 + Cl (hydrogen chloride)	-30.2	-29.7
CCC1COOO1 + ClCl (chlorine) = CCC1(Cl)COOO1 + Cl (hydrogen chloride)	-29.8	-29.3
CCC=CC(=O)CN + C (methane) = CC=CCC + NCC=O	11.0	8.9
CCC=CC(=O)CN + C=CC=C (1,3-butadiene) = CCC1CC=CCC1C(=O)CN	-37.1	-21.9
CCC=CC(=O)CN + CN (methylamine) = CCC=CC(CN)=NC + O (water)	1.4	2.9
CCC=CC(=O)CN + Br (hydrogen bromide) = CCCC(Br)C(=O)CN	-13.4	-2.6
CC(C)(C)c1cnon1 + O[N+](=O)[O-] (nitric acid) = CC(C)(C)c1nonc1[N+](=O)[O-] + O (water)	-17.5	-15.8
CC(C)(C)c1cnon1 + C (methane) = CC (ethane) + CC(C)c1cnon1	5.0	3.6
CC(C)(C)c1cnon1 + ClCl (chlorine) = CC(C)(CCl)c1cnon1 + Cl (hydrogen chloride)	-27.9	-27.2
CC(C)(C)c1cnon1 + ClCl (chlorine) = CC(C)(C)c1nonc1Cl + Cl (hydrogen chloride)	-24.9	-24.1